Bond lengths and angles of O/N=C(\O)c1c[nH]c(F)n1 (calculated, gas phase, atoms numbered as in the SMILES, hydrogens last)

bond,length (Å)
O1-N2,1.418
N2=C3,1.281
C3-O4,1.345
C3-C5,1.453
C5:C6,1.366
C6:N7,1.381
N7:C8,1.353
C8-F9,1.314
C8:N10,1.287
N10:C5,1.387

angle,value (degrees)
O1-N2-C3,108.0
N2-C3-O4,124.6
N2-C3-C5,121.4
O4-C3-C5,114.0
C3-C5-C6,125.6
C3-C5-N10,123.2
C6-C5-N10,111.2
C5-C6-N7,105.0
C6-N7-C8,105.6
N7-C8-F9,119.4
N7-C8-N10,114.9
F9-C8-N10,125.7
C8-N10-C5,103.3